# Electron affinities of radicals, calculated (gas phase, 298.15 K, from a machine-learned potential, ±0.4 kcal/mol)

radical,anion,electron affinity (kcal/mol)
O=[N+]([O-])CSC[S],O=[N+]([O-])CSC[S-],67.7